Computed bonds broken and formed (gas phase, 298.15 K, bond dissociation enthalpies in kJ/mol, ±2 kJ/mol):

CS(=O)(=O)c1ccon1 + OO (hydrogen peroxide) → Oc1ccon1 + CS(=O)(=O)O
Broken: C-S in CS(=O)(=O)c1ccon1 342.0, O-O in OO (hydrogen peroxide) 209.5
Formed: C-O in Oc1ccon1 490.8, S-O in CS(=O)(=O)O 378.3
ΔH = 551.5 - 869.1 = -317.6 kJ/mol